Geometry and vibrations, calculated (gas phase, Å, at the energy minimum):

CC(C)[C@H]1C[C@@H]2CC[C@@H]2S1, C9H16S:

26
C9H16S
H -2.538 1.435 -0.715
H 3.598 -1.625 -1.031
C -0.307 0.101 0.319
C 2.319 -0.077 -0.136
S 1.236 0.094 1.301
H -2.049 -0.864 2.247
H -0.650 0.531 -1.784
H 0.155 1.819 -0.875
C 1.451 0.185 -1.402
H -0.620 -0.935 0.160
H -3.499 1.360 0.759
C 1.527 -1.326 -1.738
H -0.846 0.148 3.047
C -1.722 0.166 2.401
C -2.689 0.881 0.210
C 2.591 -1.517 -0.631
H 0.594 -1.848 -1.529
H 2.408 -2.305 0.096
H -2.518 0.696 2.924
H 1.951 0.808 -2.142
H -1.079 1.853 1.245
H 3.191 0.553 0.021
H 1.841 -1.570 -2.750
C 0.094 0.736 -1.012
H -3.014 -0.129 -0.049
C -1.424 0.831 1.062

Vibrational wavenumbers, cm⁻¹: 29, 76, 128, 162, 230, 244, 283, 325, 350, 362, 384, 441, 496, 586, 676, 703, 712, 777, 868, 877, 889, 932, 950, 961, 966, 980, 1006, 1014, 1059, 1078, 1106, 1139, 1158, 1182, 1194, 1205, 1236, 1248, 1256, 1270, 1276, 1292, 1305, 1334, 1354, 1360, 1392, 1405, 1423, 1477, 1479, 1492, 1500, 1501, 1511, 1518, 3015, 3026, 3028, 3030, 3034, 3063, 3066, 3082, 3084, 3100, 3104, 3105, 3117, 3118, 3120, 3133
Zero-point energy: 146.4 kcal/mol
Entropy at 298.15 K (vibrations below 60 cm^-1 counted as 60): 418.2 J/(mol K)
Rotational constants (GHz): 2.153, 0.803, 0.671

CC(C)[C@H]1C[C@H]2CCC[C@H](F)[C@@]21C, C12H21F:

34
C12H21F
H -0.240 2.828 -2.281
H -1.546 -1.492 -0.239
H 1.783 0.058 0.427
C 2.131 -2.503 1.335
H 2.119 -3.258 2.121
H -0.913 1.795 1.448
H 1.829 -1.231 -1.706
H -0.477 0.773 -3.505
C 0.917 -0.596 0.287
H 0.226 -1.907 -1.347
H 2.205 -3.013 0.375
C -0.321 0.297 -0.034
C 0.188 0.305 -1.483
H -1.847 -0.569 1.227
C 0.888 -1.623 1.401
H 1.003 1.035 -1.501
F 0.705 2.395 0.439
H -1.446 3.498 -0.321
H -0.115 -0.322 2.829
H 0.765 -1.660 3.569
C -1.460 2.432 -0.553
H 1.644 -0.277 2.913
C -1.619 -0.483 0.164
H -2.469 -0.005 -0.318
C -0.841 0.784 -2.477
H 3.032 -1.899 1.464
C 0.785 -0.933 2.757
H -2.475 2.088 -0.351
C 0.879 -1.045 -1.208
C -1.129 2.238 -2.048
H -1.746 0.173 -2.446
H 0.012 -2.265 1.269
H -1.945 2.660 -2.636
C -0.523 1.724 0.430

Vibrational wavenumbers, cm⁻¹: 80, 94, 121, 155, 191, 210, 225, 243, 258, 280, 293, 314, 363, 383, 407, 434, 444, 473, 535, 554, 571, 683, 746, 769, 824, 855, 893, 914, 923, 929, 934, 949, 980, 980, 999, 1007, 1037, 1060, 1086, 1089, 1126, 1156, 1167, 1176, 1185, 1208, 1220, 1234, 1247, 1263, 1277, 1290, 1316, 1329, 1346, 1357, 1358, 1374, 1386, 1393, 1402, 1412, 1415, 1421, 1453, 1482, 1492, 1493, 1497, 1502, 1509, 1511, 1513, 1516, 1524, 3022, 3024, 3025, 3027, 3036, 3040, 3041, 3044, 3044, 3056, 3062, 3078, 3087, 3096, 3097, 3102, 3106, 3109, 3114, 3121, 3136
Zero-point energy: 194.9 kcal/mol
Entropy at 298.15 K (vibrations below 60 cm^-1 counted as 60): 461.5 J/(mol K)
Rotational constants (GHz): 1.376, 0.576, 0.505

CC(C)[C@H]1C[C@H]2CCC[C@@H](F)[C@]21C, C12H21F:

34
C12H21F
C -0.283 -0.829 -1.300
C 2.839 0.716 1.783
H -1.864 1.067 1.112
H 1.792 -1.840 2.187
C 2.009 -0.154 0.844
H 0.585 1.889 -0.519
C -2.204 1.433 -0.973
C -1.410 -0.552 -2.276
H -1.119 -0.927 -3.257
F 0.840 -0.156 -1.806
H 3.233 -1.913 1.173
H -3.204 1.021 -0.802
H -2.276 -1.789 0.267
H 3.896 0.455 1.725
H -0.803 1.474 -2.621
H -2.299 -1.106 -1.963
C -1.369 -1.522 0.813
C -0.618 -0.391 0.129
H -0.751 -2.417 0.894
C 2.181 -1.629 1.188
C -1.709 0.942 -2.328
H -2.459 1.145 -3.093
C 0.550 0.262 0.937
H -1.664 -1.222 1.818
H 2.359 0.008 -0.174
H 0.132 2.488 1.097
H 2.515 0.581 2.818
H 2.737 1.772 1.534
H 1.653 -2.270 0.481
H 0.253 0.183 1.991
C 0.084 1.640 0.416
C -1.304 1.007 0.175
H -2.311 2.520 -0.971
H -0.011 -1.887 -1.300

Vibrational wavenumbers, cm⁻¹: 56, 95, 130, 145, 185, 214, 230, 237, 257, 280, 289, 293, 336, 361, 372, 404, 460, 486, 538, 568, 598, 650, 737, 766, 838, 868, 893, 899, 927, 932, 949, 959, 980, 986, 996, 1014, 1039, 1067, 1088, 1111, 1135, 1144, 1162, 1180, 1189, 1198, 1211, 1231, 1260, 1262, 1286, 1301, 1316, 1330, 1356, 1368, 1372, 1375, 1388, 1396, 1402, 1403, 1410, 1418, 1431, 1480, 1489, 1491, 1497, 1498, 1502, 1503, 1507, 1511, 1516, 2990, 3012, 3020, 3022, 3024, 3037, 3037, 3049, 3052, 3061, 3064, 3079, 3090, 3092, 3095, 3099, 3106, 3107, 3108, 3110, 3121
Zero-point energy: 194.6 kcal/mol
Entropy at 298.15 K (vibrations below 60 cm^-1 counted as 60): 465.2 J/(mol K)
Rotational constants (GHz): 1.309, 0.601, 0.572

CC(C)[C@H]1C[C@H]2CCCC[C@H]2N[C@H]1C, C13H25N:

39
C13H25N
H 0.849 -3.843 2.420
H -1.332 -0.031 1.664
H -2.050 1.213 -0.813
H 1.662 -3.956 0.875
C 1.992 2.307 -1.848
H 1.952 1.600 -2.680
H 1.018 -1.713 -0.665
H 0.021 4.044 -2.463
H 0.685 -1.495 2.342
H -1.237 -1.414 -0.883
H -2.449 -2.807 0.558
C 1.150 -1.937 1.455
C -1.289 1.098 -0.036
C 0.610 -1.221 0.225
C 0.626 2.411 -1.172
C 0.102 1.041 -0.724
C -1.439 2.243 0.954
C -0.484 -3.731 0.716
H 2.290 3.275 -2.249
H -0.328 -3.885 -0.355
H 1.003 0.669 1.199
N -1.601 -0.143 0.692
C -1.446 -2.565 0.905
H 2.222 -1.757 1.557
H -0.016 0.454 -1.645
H -1.534 -2.333 1.971
H -1.341 3.210 -1.720
C 1.036 0.249 0.187
C -0.939 -1.328 0.166
H -0.643 2.218 1.701
C -0.349 3.070 -2.146
H -2.392 2.145 1.471
H 2.073 0.312 -0.138
H 2.772 1.979 -1.164
H -1.414 3.217 0.471
H 0.734 3.053 -0.293
H -0.457 2.449 -3.039
H -0.915 -4.655 1.101
C 0.859 -3.442 1.405

Vibrational wavenumbers, cm⁻¹: 55, 87, 102, 151, 155, 190, 215, 229, 249, 258, 280, 300, 319, 345, 367, 404, 430, 458, 466, 495, 538, 561, 611, 632, 723, 777, 796, 832, 865, 873, 905, 922, 931, 946, 960, 971, 979, 1015, 1030, 1056, 1062, 1079, 1087, 1111, 1124, 1132, 1145, 1149, 1178, 1190, 1195, 1202, 1217, 1255, 1266, 1282, 1297, 1310, 1323, 1331, 1343, 1354, 1356, 1364, 1367, 1375, 1375, 1387, 1396, 1401, 1405, 1412, 1416, 1422, 1487, 1491, 1495, 1496, 1497, 1503, 1506, 1509, 1511, 1516, 1517, 1523, 2973, 2995, 3009, 3015, 3018, 3020, 3025, 3026, 3027, 3032, 3032, 3036, 3039, 3061, 3077, 3092, 3094, 3094, 3096, 3101, 3106, 3122, 3125, 3137, 3483
Zero-point energy: 229.7 kcal/mol
Entropy at 298.15 K (vibrations below 60 cm^-1 counted as 60): 485.2 J/(mol K)
Rotational constants (GHz): 1.304, 0.410, 0.355

CC(C)[C@H]1C[C@H]2CCCC[C@H]2N[C@@H]1C, C13H25N:

39
C13H25N
C -0.342 -2.667 -1.893
H -0.287 -3.665 -2.328
C 2.001 -2.944 -1.061
H -0.042 -1.958 -2.665
H -1.326 3.947 -1.050
H -1.212 1.474 -1.049
H 0.348 4.043 -0.531
H 1.122 -1.346 0.965
H 2.046 -3.966 -1.439
C 1.117 -0.080 -0.768
H -0.976 0.117 2.326
H 2.674 -2.870 -0.205
H 0.758 -0.145 -1.798
H -2.539 -1.516 1.703
H 0.233 -3.335 0.045
H 2.377 -2.286 -1.844
H -1.945 2.817 1.059
H 0.973 3.174 1.865
C 0.517 -1.228 0.056
C 0.346 1.221 1.251
C -0.886 -0.827 0.519
H 2.200 -0.199 -0.809
C -1.610 -1.914 1.293
H 1.677 1.931 -0.234
H 1.191 0.793 1.812
H 0.060 2.132 -2.069
N -0.850 0.383 1.358
H -1.384 -2.470 -1.645
H -0.303 2.491 2.861
C 0.772 1.317 -0.211
H -1.860 -2.768 0.665
C -0.285 2.053 -1.035
H -0.991 -2.270 2.120
H -1.150 4.347 1.412
C 0.571 -2.581 -0.672
C -0.562 3.439 -0.460
H -1.477 -0.595 -0.374
C -0.995 3.349 1.000
C 0.042 2.600 1.830

Vibrational wavenumbers, cm⁻¹: 57, 76, 118, 146, 169, 193, 228, 238, 250, 265, 270, 298, 311, 343, 377, 397, 436, 440, 458, 480, 539, 561, 593, 650, 758, 764, 811, 849, 859, 868, 898, 920, 931, 939, 952, 975, 986, 1000, 1012, 1042, 1057, 1076, 1085, 1104, 1110, 1126, 1132, 1167, 1173, 1197, 1203, 1214, 1223, 1269, 1273, 1278, 1302, 1325, 1337, 1346, 1352, 1359, 1364, 1372, 1374, 1379, 1390, 1399, 1405, 1406, 1408, 1412, 1421, 1424, 1477, 1485, 1491, 1493, 1493, 1500, 1501, 1506, 1508, 1512, 1514, 1519, 2938, 2981, 2998, 3011, 3013, 3019, 3024, 3027, 3028, 3029, 3032, 3038, 3042, 3060, 3069, 3077, 3080, 3092, 3099, 3102, 3104, 3108, 3114, 3126, 3521
Zero-point energy: 229.7 kcal/mol
Entropy at 298.15 K (vibrations below 60 cm^-1 counted as 60): 484.0 J/(mol K)
Rotational constants (GHz): 1.263, 0.437, 0.392

CC(C)[C@H]1C[C@H]2CCCN[C@H]2C[C@H]1[N+](=O)[O-], C12H22N2O2:

38
C12H22N2O2
H -1.590 -2.255 2.488
C -1.932 0.273 -0.833
H 0.166 -2.278 2.467
H -0.780 -0.812 4.286
N -1.903 0.918 1.550
H -0.939 -2.071 0.206
H 1.562 -0.262 -3.696
H 3.966 -0.352 -1.845
C -0.737 -1.192 0.830
C 0.596 -0.606 0.372
C -0.705 -1.642 2.293
H 2.796 -1.670 -1.826
H -1.883 1.340 3.584
H 1.162 1.427 -3.362
C 3.042 -0.701 -1.385
H 1.370 -1.356 0.535
O 0.171 2.408 -0.013
H 2.840 0.931 -3.487
H 2.162 1.222 -1.093
N -0.305 2.143 -1.110
H -2.276 -0.562 -1.448
C -0.599 0.702 -1.454
C -0.714 -0.458 3.255
C -1.887 0.463 2.937
H -2.825 -0.070 3.121
C 1.858 0.623 -3.129
H -1.102 1.516 1.384
H 3.238 -0.850 -0.326
C -1.891 -0.202 0.615
H -2.663 1.075 -0.942
H 0.218 0.107 3.172
O -0.568 2.976 -1.962
H -2.826 -0.745 0.795
C 1.921 0.303 -1.636
H 0.350 -1.138 -1.674
C 0.574 -0.222 -1.109
H 0.866 0.265 0.970
H -0.730 0.752 -2.530

Vibrational wavenumbers, cm⁻¹: 24, 67, 77, 106, 135, 168, 192, 213, 233, 243, 256, 299, 336, 342, 356, 364, 381, 407, 454, 460, 484, 533, 577, 610, 658, 744, 745, 772, 832, 853, 865, 871, 885, 894, 928, 936, 959, 962, 976, 990, 1004, 1024, 1035, 1091, 1098, 1105, 1129, 1131, 1151, 1161, 1190, 1200, 1213, 1224, 1242, 1276, 1280, 1299, 1312, 1326, 1345, 1355, 1364, 1366, 1374, 1379, 1384, 1385, 1393, 1400, 1402, 1408, 1414, 1416, 1427, 1474, 1488, 1490, 1492, 1498, 1502, 1508, 1512, 1522, 1528, 1606, 2976, 2988, 3002, 3016, 3019, 3025, 3028, 3030, 3038, 3043, 3057, 3064, 3077, 3090, 3095, 3100, 3103, 3106, 3119, 3129, 3133, 3524
Zero-point energy: 214.2 kcal/mol
Entropy at 298.15 K (vibrations below 60 cm^-1 counted as 60): 507.6 J/(mol K)
Rotational constants (GHz): 0.821, 0.424, 0.338